# Bond lengths and angles (computed, gas phase, atoms numbered as in the SMILES, hydrogens last)

## C[Si](C)(C)[C@H](O)/C=C\CN

{"bond": "C1-Si2", "length_angstrom": 1.865}
{"bond": "Si2-C3", "length_angstrom": 1.870}
{"bond": "Si2-C4", "length_angstrom": 1.864}
{"bond": "Si2-C5", "length_angstrom": 1.905}
{"bond": "C5-O6", "length_angstrom": 1.421}
{"bond": "C5-C7", "length_angstrom": 1.492}
{"bond": "C7=C8", "length_angstrom": 1.340}
{"bond": "C8-C9", "length_angstrom": 1.505}
{"bond": "C9-N10", "length_angstrom": 1.476}

{"angle": "C1-Si2-C3", "value_degrees": 110.6}
{"angle": "C1-Si2-C4", "value_degrees": 110.8}
{"angle": "C1-Si2-C5", "value_degrees": 107.7}
{"angle": "C3-Si2-C4", "value_degrees": 110.5}
{"angle": "C3-Si2-C5", "value_degrees": 109.4}
{"angle": "C4-Si2-C5", "value_degrees": 107.8}
{"angle": "Si2-C5-O6", "value_degrees": 105.0}
{"angle": "Si2-C5-C7", "value_degrees": 110.4}
{"angle": "O6-C5-C7", "value_degrees": 116.3}
{"angle": "C5-C7-C8", "value_degrees": 130.1}
{"angle": "C7-C8-C9", "value_degrees": 126.6}
{"angle": "C8-C9-N10", "value_degrees": 110.2}

## C[Si](C)(C)[C@H](O)/C=C/Oc1ccccc1

{"bond": "C1-Si2", "length_angstrom": 1.868}
{"bond": "Si2-C3", "length_angstrom": 1.864}
{"bond": "Si2-C4", "length_angstrom": 1.864}
{"bond": "Si2-C5", "length_angstrom": 1.904}
{"bond": "C5-O6", "length_angstrom": 1.430}
{"bond": "C5-C7", "length_angstrom": 1.494}
{"bond": "C7=C8", "length_angstrom": 1.330}
{"bond": "C8-O9", "length_angstrom": 1.373}
{"bond": "O9-C10", "length_angstrom": 1.371}
{"bond": "C10:C11", "length_angstrom": 1.391}
{"bond": "C11:C12", "length_angstrom": 1.393}
{"bond": "C12:C13", "length_angstrom": 1.388}
{"bond": "C13:C14", "length_angstrom": 1.393}
{"bond": "C14:C15", "length_angstrom": 1.386}
{"bond": "C15:C10", "length_angstrom": 1.392}

{"angle": "C1-Si2-C3", "value_degrees": 110.8}
{"angle": "C1-Si2-C4", "value_degrees": 110.9}
{"angle": "C1-Si2-C5", "value_degrees": 108.1}
{"angle": "C3-Si2-C4", "value_degrees": 111.0}
{"angle": "C3-Si2-C5", "value_degrees": 108.2}
{"angle": "C4-Si2-C5", "value_degrees": 107.8}
{"angle": "Si2-C5-O6", "value_degrees": 105.7}
{"angle": "Si2-C5-C7", "value_degrees": 111.5}
{"angle": "O6-C5-C7", "value_degrees": 112.9}
{"angle": "C5-C7-C8", "value_degrees": 123.6}
{"angle": "C7-C8-O9", "value_degrees": 120.8}
{"angle": "C8-O9-C10", "value_degrees": 116.7}
{"angle": "O9-C10-C11", "value_degrees": 123.1}
{"angle": "O9-C10-C15", "value_degrees": 116.3}

## C[Si](C)(C)[C@H](O)/C=C\Oc1ccccc1

{"bond": "C1-Si2", "length_angstrom": 1.864}
{"bond": "Si2-C3", "length_angstrom": 1.866}
{"bond": "Si2-C4", "length_angstrom": 1.865}
{"bond": "Si2-C5", "length_angstrom": 1.901}
{"bond": "C5-O6", "length_angstrom": 1.437}
{"bond": "C5-C7", "length_angstrom": 1.492}
{"bond": "C7=C8", "length_angstrom": 1.333}
{"bond": "C8-O9", "length_angstrom": 1.371}
{"bond": "O9-C10", "length_angstrom": 1.373}
{"bond": "C10:C11", "length_angstrom": 1.390}
{"bond": "C11:C12", "length_angstrom": 1.393}
{"bond": "C12:C13", "length_angstrom": 1.388}
{"bond": "C13:C14", "length_angstrom": 1.393}
{"bond": "C14:C15", "length_angstrom": 1.387}
{"bond": "C15:C10", "length_angstrom": 1.391}

{"angle": "C1-Si2-C3", "value_degrees": 110.9}
{"angle": "C1-Si2-C4", "value_degrees": 110.7}
{"angle": "C1-Si2-C5", "value_degrees": 108.2}
{"angle": "C3-Si2-C4", "value_degrees": 110.9}
{"angle": "C3-Si2-C5", "value_degrees": 107.5}
{"angle": "C4-Si2-C5", "value_degrees": 108.5}
{"angle": "Si2-C5-O6", "value_degrees": 106.7}
{"angle": "Si2-C5-C7", "value_degrees": 111.7}
{"angle": "O6-C5-C7", "value_degrees": 111.2}
{"angle": "C5-C7-C8", "value_degrees": 125.0}
{"angle": "C7-C8-O9", "value_degrees": 120.8}
{"angle": "C8-O9-C10", "value_degrees": 117.2}
{"angle": "O9-C10-C11", "value_degrees": 122.9}
{"angle": "O9-C10-C15", "value_degrees": 116.3}